**Calculated enthalpies of isomers (gas phase, 298.15 K)**

C12H6F8N2 (±1.3 kJ/mol)

isomer: enthalpy above the lowest of these (kJ/mol)
FC(F)c1cc(C(F)(F)F)c2cn[nH]c2c1/C=C\C(F)(F)F: 10.6
FC(F)c1cc(C(F)(F)F)c2cn[nH]c2c1/C=C/C(F)(F)F: 0.0

C8H16O2S (±2 kJ/mol)

CC[C@@]1(CCO)CCSCO1: 69.6
CS(=O)(=O)[C@H]1CC[C@H](C)CC1: 0.2
C[C@@H]1CCC[C@H](S(C)(=O)=O)C1: 0.0

C14H13F3O (±3 kJ/mol)

FC(F)(F)c1ccc(/C(=C/[C@@H]2CO2)C2CC2)cc1: 224.2
FC(F)(F)c1ccc(/C=C(\C2CC2)[C@@H]2CO2)cc1: 222.9
O=C[C@@H](/C=C/c1ccc(C(F)(F)F)cc1)C1CC1: 134.6
CC(=O)CC=C=CCc1ccc(C(F)(F)F)cc1: 122.2
FC(F)(F)c1ccc(C2=CCC[C@@H]2[C@H]2CO2)cc1: 120.8
FC(F)(F)O/C=C/C=C/C=C/Cc1ccccc1: 119.3
OC/C=C/C=C/C=C/c1ccc(C(F)(F)F)cc1: 111.7
C=CC[C@@H](C=O)/C=C/c1ccc(C(F)(F)F)cc1: 108.9
COc1ccc([C@H]2C=C[C@@H](C(F)(F)F)C=C2)cc1: 87.6
FC(F)(F)O[C@H]1C=C[C@H](Cc2ccccc2)C=C1: 60.1
O=C[C@@H]1CCC=C[C@H]1c1ccc(C(F)(F)F)cc1: 26.2
CC(=O)[C@@H]1CCC=C1c1ccc(C(F)(F)F)cc1: 0.0

C9H12O2S2 (±1 kJ/mol)

C[S@@](=O)[C@@H](CC=O)Cc1cccs1: 0.6
C[S@@](=O)[C@H](CC=O)Cc1cccs1: 0.0

C6H13NO (±0.8 kJ/mol)

C[C@@H]1CCC[C@@H]1NO: 3.3
C[C@@H]1CCC[C@H]1NO: 0.0

C8H11ClSi (±1.9 kJ/mol)

[SiH3]CCc1ccc(Cl)cc1: 153.4
ClC[SiH2]Cc1ccccc1: 120.9
Cl[SiH2]CCc1ccccc1: 0.0